# Electron affinities of radicals, computed (isolated molecules, 298.15 K, from a machine-learned potential, ±0.5 kcal/mol)

radical,anion,electron affinity (kcal/mol)
O=C[CH]C#CCc1ccccc1,O=C[CH-]C#CCc1ccccc1,46.1
O=C[CH]C#CCC1CC1,O=C[CH-]C#CCC1CC1,46.9
[O]CC#CCC=O,O=CCC#CC[O-],52.7
O=C[CH]C#CCS,O=C[CH-]C#CCS,53.0
O=C[CH]C#CCC=O,O=C[CH-]C#CCC=O,54.6
O=C[CH]C#CCO,O=C[CH-]C#CCO,54.8
O=C[CH]C#CCC(F)(F)F,O=C[CH-]C#CCC(F)(F)F,55.4
O=CCC#CC[S],O=CCC#CC[S-],56.2
O=C(O)[CH]C#CC[N+](=O)[O-],O=C(O)[CH-]C#CC[N+](=O)[O-],61.9
[O]C(=O)CC#CC[N+](=O)[O-],O=C([O-])CC#CC[N+](=O)[O-],90.5